Calculated positions (Å), relaxed positions (Å), forces (eV/Å, ±0.009) and work on the way back, half of force times distance (eV), distorted molecules. Atoms in the order of the SMILES, hydrogens last

# C#CC[C@@H](O)CN=[N+]=[N-]

atom x y z x0 y0 z0 Fx Fy Fz work
C1 -0.495 -2.184 -2.397 -0.495 -2.184 -2.397 0.019 0.013 0.035 0.000
C2 -0.067 -1.739 -1.360 -0.067 -1.739 -1.360 -0.016 0.071 -0.042 0.000
C3 0.412 -1.110 -0.134 0.412 -1.110 -0.134 0.078 0.097 0.272 0.000
C4 0.440 0.412 -0.288 0.440 0.412 -0.288 -1.518 -0.084 -1.232 0.000
O5 -0.829 0.919 -0.644 -0.829 0.919 -0.644 -1.303 -0.588 -1.730 0.000
C6 0.529 1.198 0.916 0.830 1.105 1.004 9.631 -3.519 2.838 1.738
N7 -0.050 0.747 2.124 -0.050 0.747 2.124 -1.258 0.243 -0.124 0.000
N8 -1.117 1.369 2.157 -1.117 1.369 2.157 -2.473 0.226 1.474 0.000
N9 -2.117 1.876 2.321 -2.117 1.876 2.321 0.363 -0.015 -0.098 0.000
H10 -0.858 -2.606 -3.301 -0.858 -2.606 -3.301 -0.003 -0.005 -0.003 0.000
H11 -0.243 -1.368 0.699 -0.243 -1.368 0.699 0.010 -0.032 -0.015 0.000
H12 1.414 -1.471 0.103 1.414 -1.471 0.103 0.001 0.020 0.025 0.000
H13 1.184 0.675 -1.049 1.184 0.675 -1.049 0.067 0.148 0.295 0.000
H14 -1.166 0.393 -1.376 -1.166 0.393 -1.376 -0.293 0.068 -0.163 0.000
H15 1.831 0.797 1.298 1.831 0.797 1.298 -2.712 1.124 -1.135 0.000
H16 0.831 2.184 0.841 0.831 2.184 0.841 -0.595 2.233 -0.397 0.000

Sum of the work: 1.738 eV. Energy above the relaxed shape: 2.166 eV

# C/C=C/[C@@H]1C[C@H]1Cl

atom x y z x0 y0 z0 Fx Fy Fz work
C1 1.766 -1.443 1.475 1.764 -1.448 1.487 1.201 -0.759 0.211 0.002
C2 0.721 -0.984 0.575 0.687 -0.965 0.569 -2.564 1.588 -1.328 0.063
C3 -0.088 0.107 0.798 -0.048 0.127 0.783 1.844 -1.157 0.406 0.022
C4 -1.118 0.662 -0.069 -1.106 0.633 -0.121 1.686 -0.783 -2.708 0.092
C5 -1.163 0.225 -1.539 -1.172 0.235 -1.574 -0.779 0.224 -0.153 0.007
C6 -0.741 1.591 -1.219 -0.743 1.615 -1.196 -0.161 0.968 0.946 0.023
Cl7 -1.789 2.997 -1.533 -1.814 2.962 -1.531 0.102 -0.492 -0.041 0.007
H8 1.533 -2.456 1.833 1.553 -2.460 1.835 0.218 0.175 -0.096 0.002
H9 2.754 -1.480 0.960 2.726 -1.481 0.974 -0.613 -0.067 0.367 0.011
H10 1.861 -0.804 2.339 1.861 -0.799 2.356 0.047 0.229 0.253 0.003
H11 0.516 -1.571 -0.346 0.498 -1.559 -0.318 0.265 0.352 0.705 0.010
H12 0.113 0.699 1.683 0.130 0.712 1.680 0.039 -0.077 0.252 -0.001
H13 -2.061 0.826 0.301 -2.064 0.832 0.343 -1.879 0.500 1.060 0.027
H14 -2.142 0.153 -2.001 -2.153 0.134 -2.011 0.133 -0.201 0.138 0.000
H15 -0.407 -0.415 -1.941 -0.416 -0.425 -1.970 0.184 -0.323 -0.032 0.001
H16 0.279 1.902 -1.325 0.295 1.886 -1.307 0.280 -0.174 0.020 0.004

Sum of the work: 0.273 eV. Energy above the relaxed shape: 0.270 eV

# COc1ccc([C@H]2[C@@H]3[C@@H](c4ccco4)[C@H]23)cc1

atom x y z x0 y0 z0 Fx Fy Fz work
C1 1.701 -2.798 -4.581 1.701 -2.798 -4.581 -0.019 0.011 -0.010 0.000
O2 0.323 -2.576 -4.360 0.323 -2.576 -4.360 0.013 0.004 -0.003 0.000
C3 -0.017 -1.894 -3.233 -0.017 -1.894 -3.233 -0.002 0.004 0.009 0.000
C4 -1.381 -1.664 -3.048 -1.381 -1.664 -3.048 0.040 -0.002 0.010 0.000
C5 -1.821 -0.985 -1.926 -1.821 -0.985 -1.926 -0.016 0.008 0.011 0.000
C6 -0.926 -0.516 -0.962 -0.926 -0.516 -0.962 0.002 0.002 0.021 0.000
C7 -1.436 0.207 0.232 -1.436 0.207 0.232 -0.003 0.015 -0.021 0.000
C8 -0.700 0.077 1.526 -0.700 0.077 1.526 0.042 -0.033 0.021 0.000
C9 -1.148 1.356 2.173 -1.148 1.356 2.173 -0.223 -0.055 0.062 0.000
C10 -0.292 1.932 3.218 -0.292 1.932 3.218 -1.809 -1.000 -1.062 0.000
C11 0.940 2.504 3.219 0.940 2.504 3.219 -2.511 -2.209 -7.675 0.000
C12 0.971 2.683 4.467 1.236 2.824 4.583 19.089 9.473 4.599 3.464
C13 0.161 2.424 5.303 0.161 2.424 5.303 -8.731 -3.190 6.270 0.000
O14 -0.782 1.876 4.489 -0.782 1.876 4.489 -3.237 -1.622 -1.097 0.000
C15 -0.639 1.357 0.772 -0.639 1.357 0.772 0.031 0.031 -0.011 0.000
C16 0.431 -0.749 -1.163 0.431 -0.749 -1.163 -0.002 -0.021 -0.039 0.000
C17 0.894 -1.432 -2.287 0.894 -1.432 -2.287 -0.028 0.010 0.007 0.000
H18 1.769 -3.359 -5.508 1.769 -3.359 -5.508 0.000 0.007 -0.007 0.000
H19 2.241 -1.855 -4.685 2.241 -1.855 -4.685 0.003 -0.005 0.005 0.000
H20 2.144 -3.381 -3.773 2.144 -3.381 -3.773 0.003 -0.013 0.015 0.000
H21 -2.073 -2.026 -3.794 -2.073 -2.026 -3.794 -0.013 -0.011 -0.011 0.000
H22 -2.882 -0.815 -1.792 -2.882 -0.815 -1.792 0.000 0.000 -0.002 0.000
H23 -2.521 0.287 0.276 -2.521 0.287 0.276 0.014 0.000 0.005 0.000
H24 0.092 -0.593 1.814 0.092 -0.593 1.814 -0.022 0.007 -0.010 0.000
H25 -2.214 1.493 2.340 -2.214 1.493 2.340 -0.009 -0.019 -0.019 0.000
H26 1.557 2.686 2.357 1.557 2.686 2.357 0.175 0.131 0.428 0.000
H27 2.122 3.295 4.971 2.122 3.295 4.971 -3.188 -1.703 -1.369 0.000
H28 -0.084 2.457 6.347 -0.084 2.457 6.347 0.397 0.174 -0.128 0.000
H29 0.204 1.864 0.334 0.204 1.864 0.334 -0.012 -0.003 -0.008 0.000
H30 1.151 -0.400 -0.434 1.151 -0.400 -0.434 0.011 0.009 0.008 0.000
H31 1.953 -1.595 -2.406 1.953 -1.595 -2.406 0.009 0.002 -0.001 0.000

Sum of the work: 3.464 eV. Energy above the relaxed shape: 3.743 eV

# C=C(C)COC(=O)OC[N+](=O)[O-]

atom x y z x0 y0 z0 Fx Fy Fz work
C1 -1.121 -0.581 -1.462 -1.192 -0.617 -1.442 1.003 -3.579 -0.318 0.026
C2 -0.432 -1.700 -0.970 -0.472 -1.636 -0.978 -3.554 6.422 0.523 0.274
C3 -0.114 -2.785 -1.774 -0.038 -2.794 -1.824 6.002 2.579 -3.253 0.298
C4 -0.026 -1.719 0.461 -0.011 -1.730 0.445 -1.060 -2.092 0.621 -0.001
O5 -0.442 -0.637 1.280 -0.403 -0.603 1.241 1.343 1.340 -0.418 0.057
C6 0.428 0.390 1.206 0.404 0.438 1.164 -0.314 0.579 -1.210 0.043
O7 1.440 0.514 0.558 1.449 0.523 0.587 -0.572 -0.799 0.708 0.004
O8 -0.115 1.403 1.899 -0.154 1.432 1.901 -0.613 0.028 0.846 0.013
C9 0.527 2.618 1.819 0.516 2.639 1.813 -1.841 0.553 0.586 0.014
N10 0.105 3.354 0.588 0.165 3.360 0.529 1.694 0.490 -3.335 0.151
O11 -0.533 2.762 -0.267 -0.545 2.800 -0.280 -0.629 -0.440 0.859 -0.010
O12 0.624 4.453 0.338 0.652 4.472 0.429 -0.379 -0.607 1.630 0.063
H13 -1.510 -0.628 -2.506 -1.497 -0.593 -2.479 0.485 0.286 0.985 0.021
H14 -1.421 0.191 -0.810 -1.485 0.214 -0.817 -0.172 0.900 0.387 0.014
H15 -0.397 -3.647 -1.483 -0.378 -3.741 -1.400 -1.892 -6.101 2.585 0.376
H16 1.058 -2.810 -1.859 1.051 -2.842 -1.887 -1.758 -0.338 0.246 0.008
H17 -0.396 -2.731 -2.780 -0.436 -2.708 -2.831 -0.738 0.655 -1.407 0.058
H18 -0.583 -2.571 0.965 -0.468 -2.587 0.937 1.207 0.546 -0.622 0.074
H19 1.050 -1.798 0.477 1.073 -1.837 0.486 0.360 -0.391 0.481 0.014
H20 1.565 2.539 1.913 1.595 2.532 1.792 1.571 0.071 -0.577 0.058
H21 0.146 3.274 2.580 0.177 3.281 2.616 -0.144 -0.105 0.683 0.010

Sum of the work: 1.566 eV. Energy above the relaxed shape: 1.522 eV

# CC(=O)C[C@@H]1O[C@H]1C(C)(C)C

atom x y z x0 y0 z0 Fx Fy Fz work
C1 -0.079 1.387 -3.976 -0.079 1.387 -3.976 -0.017 0.003 -0.016 0.000
C2 -0.081 1.219 -2.479 -0.081 1.219 -2.479 0.023 0.003 -0.004 0.000
O3 -0.956 1.681 -1.780 -0.956 1.681 -1.780 -0.024 0.014 0.012 0.000
C4 1.078 0.445 -1.888 1.078 0.445 -1.888 0.005 0.001 -0.018 0.000
C5 1.017 0.381 -0.393 1.017 0.381 -0.393 0.008 -0.038 0.078 0.000
O6 1.790 -0.662 0.218 1.790 -0.662 0.218 0.131 0.026 -0.180 0.000
C7 0.357 -0.726 0.288 0.357 -0.726 0.288 0.948 -0.119 0.016 0.000
C8 -0.292 -0.638 1.650 -0.292 -0.638 1.650 1.664 -0.243 -1.027 0.000
C9 -1.689 -0.466 1.237 -1.792 -0.451 1.429 -3.209 0.386 6.563 0.798
C10 0.264 0.522 2.469 0.264 0.522 2.469 -0.230 0.009 -0.008 0.000
C11 -0.025 -1.954 2.378 -0.025 -1.954 2.378 -0.232 0.018 -0.013 0.000
H12 0.008 0.416 -4.464 0.008 0.416 -4.464 -0.002 0.000 -0.001 0.000
H13 -0.989 1.885 -4.294 -0.989 1.885 -4.294 0.015 -0.008 0.007 0.000
H14 0.788 1.976 -4.276 0.788 1.976 -4.276 0.001 0.001 0.001 0.000
H15 2.013 0.905 -2.220 2.013 0.905 -2.220 -0.007 -0.003 0.001 0.000
H16 1.075 -0.566 -2.303 1.075 -0.566 -2.303 -0.001 -0.003 0.000 0.000
H17 1.078 1.332 0.122 1.078 1.332 0.122 0.002 0.012 -0.009 0.000
H18 -0.059 -1.506 -0.348 -0.059 -1.506 -0.348 -0.004 -0.005 0.026 0.000
H19 -2.217 -1.297 0.886 -2.217 -1.297 0.886 -0.315 -1.234 -1.214 0.000
H20 -1.989 0.455 0.855 -1.989 0.455 0.855 -0.021 1.361 -1.329 0.000
H21 -2.307 -0.374 2.387 -2.307 -0.374 2.387 1.353 -0.212 -2.785 0.000
H22 -0.040 1.483 2.056 -0.040 1.483 2.056 0.001 0.014 -0.002 0.000
H23 1.353 0.482 2.508 1.353 0.482 2.508 -0.038 -0.042 -0.042 0.000
H24 -0.116 0.463 3.489 -0.116 0.463 3.489 -0.030 0.001 -0.017 0.000
H25 -0.408 -2.801 1.806 -0.408 -2.801 1.806 0.011 -0.005 0.001 0.000
H26 -0.516 -1.956 3.352 -0.516 -1.956 3.352 -0.020 0.009 -0.011 0.000
H27 1.044 -2.099 2.529 1.044 -2.099 2.529 -0.015 0.050 -0.030 0.000

Sum of the work: 0.798 eV. Energy above the relaxed shape: 0.953 eV